Computed positions (nm), relaxed molecules. Atoms in the order of the SMILES, hydrogens last

C1: at (-0.3340, 0.1093, 0.0621)
C2: at (-0.2631, 0.0286, -0.0430)
C3: at (-0.1572, -0.0444, -0.0202)
C4: at (-0.0497, -0.1160, 0.0038)
C5: at (0.0877, -0.0650, -0.0067)
C6: at (0.1167, 0.0652, -0.0478)
C7: at (0.2490, 0.1057, -0.0549)
N8: at (0.3532, 0.0275, -0.0243)
C9: at (0.3247, -0.0968, 0.0148)
C10: at (0.1956, -0.1471, 0.0251)
H11: at (-0.2853, 0.0986, 0.1587)
H12: at (-0.4376, 0.0771, 0.0715)
H13: at (-0.3348, 0.2149, 0.0351)
H14: at (-0.3031, 0.0311, -0.1438)
H15: at (-0.0612, -0.2196, 0.0337)
H16: at (0.0371, 0.1335, -0.0741)
H17: at (0.2731, 0.2063, -0.0868)
H18: at (0.4094, -0.1595, 0.0392)
H19: at (0.1796, -0.2490, 0.0576)

Bonds of each atom but hydrogen, with their lengths:
C1: C2 0.1503, H11 0.1087, H12 0.1089, H13 0.1090
C2: C1 0.1503, C3 0.1306, H14 0.1085
C3: C2 0.1306, C4 0.1314
C4: C3 0.1314, C5 0.1469, H15 0.1084
C5: C4 0.1469, C6 0.1396, C10 0.1393
C6: C5 0.1396, C7 0.1385, H16 0.1081
C7: C6 0.1385, N8 0.1338, H17 0.1083
N8: C7 0.1338, C9 0.1334
C9: N8 0.1334, C10 0.1389, H18 0.1082
C10: C5 0.1393, C9 0.1389, H19 0.1081

Double bonds: C2=C3, C3=C4
Aromatic bonds: C5:C6, C5:C10, C6:C7, C7:N8, N8:C9, C9:C10

SMILES: CC=C=Cc1ccncc1


C1: at (0.0064, -0.1428, -0.1060)
Si2: at (0.1471, -0.0207, -0.1066)
C3: at (0.3035, -0.1003, -0.0439)
C4: at (0.1713, 0.0519, -0.2761)
C5: at (0.1084, 0.1212, 0.0146)
C6: at (-0.0132, 0.1957, -0.0237)
O7: at (-0.0213, 0.2957, -0.0876)
O8: at (-0.1352, 0.1275, 0.0063)
C9: at (-0.1651, 0.1013, 0.1349)
O10: at (-0.1030, 0.1424, 0.2291)
C11: at (-0.2890, 0.0162, 0.1459)
C12: at (-0.2738, -0.0827, 0.2584)
F13: at (-0.1760, -0.1720, 0.2267)
F14: at (-0.3889, -0.1530, 0.2726)
H15: at (-0.0846, -0.0983, -0.1467)
H16: at (0.0314, -0.2295, -0.1672)
H17: at (-0.0157, -0.1783, -0.0052)
H18: at (0.3334, -0.1829, -0.1087)
H19: at (0.3860, -0.0290, -0.0408)
H20: at (0.2896, -0.1403, 0.0566)
H21: at (0.2555, 0.1212, -0.2777)
H22: at (0.0827, 0.1065, -0.3088)
H23: at (0.1912, -0.0266, -0.3492)
H24: at (0.0976, 0.0790, 0.1144)
H25: at (0.1923, 0.1907, 0.0138)
H26: at (-0.3734, 0.0815, 0.1677)
H27: at (-0.3087, -0.0370, 0.0532)
H28: at (-0.2481, -0.0374, 0.3537)

Bonds of each atom but hydrogen, with their lengths:
C1: Si2 0.1863, H15 0.1092, H16 0.1090, H17 0.1091
Si2: C1 0.1863, C3 0.1864, C4 0.1860, C5 0.1906
C3: Si2 0.1864, H18 0.1092, H19 0.1091, H20 0.1091
C4: Si2 0.1860, H21 0.1091, H22 0.1091, H23 0.1091
C5: Si2 0.1906, C6 0.1477, H24 0.1089, H25 0.1089
C6: C5 0.1477, O7 0.1189, O8 0.1430
O7: C6 0.1189
O8: C6 0.1430, C9 0.1346
C9: O8 0.1346, O10 0.1201, C11 0.1507
O10: C9 0.1201
C11: C9 0.1507, C12 0.1506, H26 0.1089, H27 0.1087
C12: C11 0.1506, F13 0.1362, F14 0.1356, H28 0.1086
F13: C12 0.1362
F14: C12 0.1356

Double bonds: C6=O7, C9=O10

SMILES: C[Si](C)(C)CC(=O)OC(=O)CC(F)F


C1: at (-0.2192, 0.2584, 0.0536)
C2: at (-0.1356, 0.1554, 0.0341)
C3: at (-0.0053, 0.1732, -0.0272)
C4: at (0.0881, 0.0791, -0.0526)
C5: at (0.0854, -0.0627, -0.0269)
C6: at (0.1796, -0.1579, -0.0535)
C7: at (0.1260, -0.2822, -0.0083)
C8: at (0.0036, -0.2538, 0.0423)
O9: at (-0.0232, -0.1209, 0.0320)
H10: at (-0.1920, 0.3588, 0.0239)
H11: at (-0.3159, 0.2444, 0.0994)
H12: at (-0.1647, 0.0560, 0.0645)
H13: at (0.0192, 0.2748, -0.0559)
H14: at (0.1802, 0.1112, -0.0994)
H15: at (0.2751, -0.1404, -0.0998)
H16: at (0.1719, -0.3794, -0.0131)
H17: at (-0.0734, -0.3137, 0.0870)

Bonds of each atom but hydrogen, with their lengths:
C1: C2 0.1341, H10 0.1082, H11 0.1079
C2: C1 0.1341, C3 0.1451, H12 0.1079
C3: C2 0.1451, C4 0.1350, H13 0.1084
C4: C3 0.1350, C5 0.1441, H14 0.1082
C5: C4 0.1441, C6 0.1365, O9 0.1366
C6: C5 0.1365, C7 0.1427, H15 0.1076
C7: C6 0.1427, C8 0.1355, H16 0.1076
C8: C7 0.1355, O9 0.1360, H17 0.1073
O9: C5 0.1366, C8 0.1360

Double bonds: C1=C2, C3=C4
Aromatic bonds: C5:C6, C5:O9, C6:C7, C7:C8, C8:O9

SMILES: C=C/C=C\c1ccco1